# Reaction enthalpies from bond strengths, calculated (isolated molecules, 298.15 K, bond dissociation enthalpies in kJ/mol, from a machine-learned potential, ±1.9 kJ/mol)

PCC1CC1 + hydrogen chloride (Cl) → PCC1CC1Cl + hydrogen ([H][H])
Broken: C-H in PCC1CC1 456, Cl-H in hydrogen chloride (Cl) 431
Formed: C-Cl in PCC1CC1Cl 385, H-H in hydrogen ([H][H]) 435
ΔH = 887 - 820 = 67 kJ/mol

PCC1CCC1 + ammonia (N) → aminocyclobutane (NC1CCC1) + methylphosphine (CP)
Broken: C-C in PCC1CCC1 363, N-H in ammonia (N) 449
Formed: C-N in aminocyclobutane (NC1CCC1) 370, C-H in methylphosphine (CP) 410
ΔH = 812 - 780 = 32 kJ/mol

PCCc1ccccc1 + hydrogen chloride (Cl) → PCCCl + benzene (c1ccccc1)
Broken: C-C in PCCc1ccccc1 422, Cl-H in hydrogen chloride (Cl) 431
Formed: C-Cl in PCCCl 349, C-H in benzene (c1ccccc1) 471
ΔH = 853 - 820 = 33 kJ/mol

PCc1ccco1 + ammonia (N) → 2-aminofuran (Nc1ccco1) + methylphosphine (CP)
Broken: C-C in PCc1ccco1 452, N-H in ammonia (N) 449
Formed: C-N in 2-aminofuran (Nc1ccco1) 464, C-H in methylphosphine (CP) 410
ΔH = 901 - 874 = 27 kJ/mol

c1ccc(CCPC2CCC2)cc1 + chloromethane (CCl) → methane (C) + ClC(CPC1CCC1)c1ccccc1
Broken: H-C in c1ccc(CCPC2CCC2)cc1 363, C-Cl in chloromethane (CCl) 350
Formed: H-C in methane (C) 438, C-Cl in ClC(CPC1CCC1)c1ccccc1 293
ΔH = 713 - 731 = -18 kJ/mol